Computed geometry (gas phase, Å, at the energy minimum)

C(#Cn1cncn1)c1ccccc1, C10H7N3:

20
C10H7N3
C 0.26 -0.02 0.09
C 1.40 0.06 0.49
N 2.68 0.19 0.91
C 3.56 1.17 0.62
N 4.70 0.95 1.23
C 4.46 -0.21 1.91
N 3.26 -0.71 1.76
C -1.09 -0.13 -0.36
C -1.59 0.77 -1.30
C -2.90 0.67 -1.73
C -3.73 -0.33 -1.23
C -3.23 -1.23 -0.29
C -1.92 -1.14 0.15
H 3.32 1.99 -0.03
H 5.20 -0.69 2.53
H -0.94 1.55 -1.69
H -3.28 1.37 -2.46
H -4.75 -0.41 -1.57
H -3.87 -2.01 0.10
H -1.53 -1.83 0.88

Rotational constants (GHz): 3.638, 0.300, 0.277

CC(=O)[C@@](C)(O)C#N, C5H7NO2:

15
C5H7NO2
C 0.96 1.56 -0.11
C 0.43 0.40 -0.88
O 0.46 0.32 -2.09
C -0.22 -0.77 -0.11
C -1.37 -0.27 0.76
O -0.69 -1.72 -1.01
C 0.84 -1.37 0.75
N 1.67 -1.79 1.44
H 1.60 2.16 -0.75
H 0.12 2.17 0.23
H 1.51 1.23 0.77
H -1.01 0.38 1.56
H -1.86 -1.13 1.21
H -2.08 0.26 0.14
H -0.37 -1.43 -1.88

Rotational constants (GHz): 2.516, 1.864, 1.598

C=CCOC(=O)[C@@H](O)C(=O)OC, C7H10O5:

22
C7H10O5
C 0.25 0.75 -3.01
C -0.70 1.06 -2.13
C -1.77 0.10 -1.72
O -1.61 -0.25 -0.32
C -0.72 -1.22 -0.08
O -0.16 -1.88 -0.91
C -0.48 -1.38 1.43
O -0.25 -2.70 1.77
C 0.73 -0.52 1.77
O 1.82 -0.99 1.96
O 0.44 0.78 1.81
C 1.57 1.63 2.06
H 1.01 1.46 -3.29
H 0.30 -0.24 -3.45
H -0.73 2.04 -1.67
H -2.76 0.54 -1.77
H -1.73 -0.81 -2.32
H -1.35 -1.01 1.96
H 0.67 -2.89 1.57
H 1.17 2.64 2.07
H 2.30 1.51 1.27
H 2.02 1.38 3.01

Rotational constants (GHz): 1.227, 0.691, 0.537

C#CC/C(CC)=N/C, C7H11N:

19
C7H11N
C -2.31 -2.29 -0.45
C -1.23 -1.90 -0.82
C 0.07 -1.41 -1.27
C 0.56 -0.20 -0.49
C -0.41 0.95 -0.35
C -1.03 1.02 1.04
N 1.74 -0.27 -0.02
C 2.30 0.85 0.71
H -3.25 -2.64 -0.12
H 0.83 -2.19 -1.18
H -0.00 -1.13 -2.32
H 0.10 1.89 -0.58
H -1.20 0.83 -1.09
H -0.27 1.18 1.80
H -1.75 1.84 1.10
H -1.56 0.10 1.27
H 2.38 0.58 1.76
H 3.31 1.02 0.35
H 1.74 1.78 0.64

Rotational constants (GHz): 3.205, 1.392, 1.094

CC(=O)[C@@H]1CCC[C@H](C(N)=O)C1, C9H15NO2:

27
C9H15NO2
C 0.69 3.49 0.63
C 1.22 2.10 0.40
O 2.40 1.84 0.54
C 0.22 1.03 -0.00
C -0.93 0.93 1.01
C -1.94 -0.12 0.57
C -1.28 -1.48 0.37
C -0.13 -1.38 -0.63
C 0.58 -2.72 -0.75
N 0.99 -3.05 -2.01
O 0.79 -3.43 0.21
C 0.88 -0.32 -0.20
H -0.09 3.75 -0.09
H 1.51 4.20 0.57
H 0.25 3.55 1.63
H -0.22 1.37 -0.96
H -1.43 1.90 1.12
H -0.52 0.66 1.98
H -2.41 0.20 -0.36
H -2.74 -0.21 1.32
H -0.87 -1.85 1.31
H -2.01 -2.21 0.03
H -0.53 -1.11 -1.62
H 0.93 -2.40 -2.76
H 1.60 -3.85 -2.11
H 1.69 -0.24 -0.93
H 1.34 -0.64 0.74

Rotational constants (GHz): 1.591, 0.550, 0.454